Relaxed molecules, computed positions (bohr). Atoms in the order of the SMILES, hydrogens last

Positions:
C1 3.131 3.116 2.813
C2 1.159 2.136 1.582
C3 0.943 -0.545 1.031
C4 -1.008 -1.600 -0.172
S5 -1.079 -4.889 -0.587
C6 -0.850 -5.239 -3.896
O7 1.157 -5.937 0.526
O8 -3.529 -5.752 0.171
O9 -0.906 3.462 0.667
C10 -1.028 5.998 0.934
F11 -1.049 6.712 3.344
F12 -3.150 6.748 -0.134
F13 0.890 7.175 -0.192
H14 3.329 5.094 3.244
H15 4.602 1.839 3.410
H16 2.478 -1.735 1.674
H17 -2.638 -0.569 -0.839
H18 0.967 -4.524 -4.525
H19 -1.005 -7.256 -4.260
H20 -2.407 -4.237 -4.786

Bonds of each atom but hydrogen, with their lengths:
C1: C2 2.523, H14 2.034, H15 2.037
C2: C1 2.523, C3 2.746, O9 2.619
C3: C2 2.746, C4 2.523, H16 2.046
C4: C3 2.523, S5 3.316, H17 2.041
S5: C4 3.316, C6 3.335, O7 2.709, O8 2.706
C6: S5 3.335, H18 2.051, H19 2.055, H20 2.054
O7: S5 2.709
O8: S5 2.706
O9: C2 2.619, C10 2.553
C10: O9 2.553, F11 2.514, F12 2.491, F13 2.516
F11: C10 2.514
F12: C10 2.491
F13: C10 2.516

Double bonds: C1=C2, C3=C4, S5=O7, S5=O8

SMILES: C=C(/C=C/S(C)(=O)=O)OC(F)(F)F

Positions:
C1 1.481 3.568 0.361
Si2 0.287 0.707 2.026
C3 -1.744 1.584 4.766
C4 2.965 -1.347 3.021
C5 -1.635 -1.130 -0.250
C6 -3.716 -2.115 -1.140
C7 -1.453 -2.662 -2.692
C8 -1.000 -1.307 -5.185
C9 1.678 -0.675 -5.492
N10 3.802 -0.186 -5.631
H11 2.630 3.048 -1.269
H12 -0.071 4.757 -0.292
H13 2.652 4.698 1.629
H14 -2.513 -0.092 5.688
H15 -0.664 2.640 6.169
H16 -3.324 2.764 4.168
H17 2.298 -3.065 3.942
H18 4.106 -1.890 1.393
H19 4.189 -0.350 4.349
H20 -5.717 -2.403 -0.934
H21 -0.584 -4.520 -2.605
H22 -1.587 -2.465 -6.786
H23 -2.085 0.443 -5.240

Bonds of each atom but hydrogen, with their lengths:
C1: Si2 3.519, H11 2.061, H12 2.061, H13 2.063
Si2: C1 3.519, C3 3.522, C4 3.519, C5 3.500
C3: Si2 3.522, H14 2.062, H15 2.062, H16 2.061
C4: Si2 3.519, H17 2.060, H18 2.061, H19 2.063
C5: Si2 3.500, C6 2.468, C7 2.889
C6: C5 2.468, C7 2.798, H20 2.032
C7: C5 2.889, C6 2.798, C8 2.873, H21 2.053
C8: C7 2.873, C9 2.769, H22 2.061, H23 2.060
C9: C8 2.769, N10 2.184
N10: C9 2.184

Double bond: C5=C6
Triple bond: C9#N10

SMILES: C[Si](C)(C)C1=C[C@H]1CC#N

Positions:
F1 -9.541 0.415 -4.025
C2 -7.617 0.432 -2.365
C3 -8.120 0.926 0.148
C4 -6.110 0.942 1.847
C5 -3.648 0.467 1.051
C6 -1.461 0.546 2.891
C7 0.126 -1.802 2.790
C8 2.409 -2.026 1.730
C9 3.892 -0.039 0.411
C10 6.727 0.275 1.075
C11 7.259 0.777 -1.748
C12 4.738 -0.561 -2.350
C13 -3.224 -0.039 -1.503
C14 -5.199 -0.055 -3.231
H15 -10.036 1.288 0.748
H16 -6.475 1.332 3.820
H17 -0.307 2.209 2.505
H18 -2.213 0.780 4.797
H19 -0.723 -3.477 3.610
H20 3.304 -3.875 1.781
H21 2.960 1.797 0.499
H22 7.236 1.720 2.447
H23 7.525 -1.530 1.671
H24 8.977 -0.001 -2.559
H25 7.156 2.786 -2.181
H26 3.564 0.183 -3.867
H27 5.018 -2.582 -2.640
H28 -1.323 -0.447 -2.143
H29 -4.893 -0.443 -5.210

Bonds of each atom but hydrogen, with their lengths:
F1: C2 2.541
C2: F1 2.541, C3 2.610, C14 2.614
C3: C2 2.610, C4 2.632, H15 2.040
C4: C3 2.632, C5 2.631, H16 2.044
C5: C4 2.631, C6 2.859, C13 2.638
C6: C5 2.859, C7 2.836, H17 2.061, H18 2.062
C7: C6 2.836, C8 2.527, H19 2.049
C8: C7 2.527, C9 2.808, H20 2.055
C9: C8 2.808, C10 2.929, C12 2.935, H21 2.061
C10: C9 2.929, C11 2.916, H22 2.057, H23 2.062
C11: C10 2.916, C12 2.917, H24 2.053, H25 2.058
C12: C9 2.935, C11 2.917, H26 2.057, H27 2.061
C13: C5 2.638, C14 2.624, H28 2.047
C14: C2 2.614, C13 2.624, H29 2.040

Double bond: C7=C8
Aromatic bonds: C2:C3, C2:C14, C3:C4, C4:C5, C5:C13, C13:C14

SMILES: Fc1ccc(C/C=C\C2CCC2)cc1

Positions:
C1 4.839 -4.453 -2.124
C2 3.972 -1.742 -1.974
O3 1.870 -1.451 -3.625
C4 1.028 1.040 -3.770
O5 0.027 1.947 -1.494
C6 -2.245 0.677 -0.813
C7 -2.978 1.428 1.775
C8 -4.802 2.978 2.695
C9 -4.545 2.940 5.389
C10 -2.585 1.371 5.884
O11 -1.608 0.421 3.708
H12 6.472 -4.745 -0.906
H13 3.337 -5.720 -1.517
H14 5.359 -4.936 -4.054
H15 5.477 -0.449 -2.566
H16 3.427 -1.236 -0.050
H17 2.581 2.321 -4.224
H18 -0.398 1.062 -5.264
H19 -1.957 -1.364 -0.909
H20 -3.760 1.194 -2.119
H21 -6.151 4.020 1.589
H22 -5.664 3.938 6.760
H23 -1.695 0.753 7.600

Bonds of each atom but hydrogen, with their lengths:
C1: C2 2.850, H12 2.058, H13 2.057, H14 2.056
C2: C1 2.850, O3 2.689, H15 2.071, H16 2.063
O3: C2 2.689, C4 2.633
C4: O3 2.633, O5 2.647, H17 2.064, H18 2.065
O5: C4 2.647, C6 2.690
C6: O5 2.690, C7 2.793, H19 2.063, H20 2.066
C7: C6 2.793, C8 2.564, O11 2.574
C8: C7 2.564, C9 2.706, H21 2.032
C9: C8 2.706, C10 2.559, H22 2.032
C10: C9 2.559, O11 2.567, H23 2.029
O11: C7 2.574, C10 2.567

Aromatic bonds: C7:C8, C7:O11, C8:C9, C9:C10, C10:O11

SMILES: CCOCOCc1ccco1

Positions:
N1 7.174 4.819 -0.965
C2 4.700 4.822 -0.228
O3 3.666 6.696 0.616
C4 3.327 2.419 -0.578
C5 4.028 0.237 -1.788
C6 2.123 -1.639 -1.697
C7 0.000 -0.861 -0.426
C8 -2.353 -2.325 0.039
C9 -4.954 -1.215 -0.728
C10 -6.095 -2.507 1.626
C11 -3.410 -2.589 2.758
S12 0.334 2.187 0.651
H13 8.173 6.364 -0.498
H14 8.112 3.183 -1.130
H15 5.815 -0.010 -2.744
H16 2.290 -3.490 -2.539
H17 -2.126 -4.196 -0.799
H18 -4.949 0.834 -0.521
H19 -5.686 -1.707 -2.584
H20 -7.548 -1.496 2.666
H21 -6.774 -4.399 1.181
H22 -3.013 -0.885 3.847
H23 -2.840 -4.237 3.845

Bonds of each atom but hydrogen, with their lengths:
N1: C2 2.581, H13 1.898, H14 1.893
C2: N1 2.581, O3 2.301, C4 2.790
O3: C2 2.301
C4: C2 2.790, C5 2.592, S12 3.244
C5: C4 2.592, C6 2.675, H15 2.042
C6: C5 2.675, C7 2.594, H16 2.040
C7: C6 2.594, C8 2.810, S12 3.250
C8: C7 2.810, C9 2.930, C11 2.929, H17 2.063
C9: C8 2.930, C10 2.918, H18 2.059, H19 2.055
C10: C9 2.918, C11 2.915, H20 2.053, H21 2.059
C11: C8 2.929, C10 2.915, H22 2.061, H23 2.055
S12: C4 3.244, C7 3.250

Double bond: C2=O3
Aromatic bonds: C4:C5, C4:S12, C5:C6, C6:C7, C7:S12

SMILES: NC(=O)c1ccc(C2CCC2)s1

Positions:
C1 4.563 -4.730 1.122
O2 3.026 -2.550 1.215
C3 3.400 -0.972 -0.917
C4 1.793 1.387 -0.659
O5 2.723 3.011 1.244
C6 -0.988 0.748 -0.172
O7 -1.306 -0.057 2.375
C8 -2.686 3.022 -0.538
C9 -5.455 2.409 0.018
C10 -6.440 0.506 -1.732
N11 -7.141 -0.998 -3.153
H12 4.141 -5.854 -0.558
H13 6.562 -4.209 1.099
H14 4.165 -5.837 2.803
H15 2.872 -1.993 -2.641
H16 5.393 -0.430 -1.049
H17 1.940 2.417 -2.441
H18 2.045 2.387 2.813
H19 -1.562 -0.760 -1.471
H20 -0.223 -1.510 2.588
H21 -2.069 4.522 0.731
H22 -2.495 3.707 -2.472
H23 -5.637 1.683 1.933
H24 -6.620 4.098 -0.140

Bonds of each atom but hydrogen, with their lengths:
C1: O2 2.669, H12 2.065, H13 2.066, H14 2.052
O2: C1 2.669, C3 2.679
C3: O2 2.679, C4 2.866, H15 2.072, H16 2.070
C4: C3 2.866, O5 2.669, C6 2.895, H17 2.064
O5: C4 2.669, H18 1.820
C6: C4 2.895, O7 2.690, C8 2.862, H19 2.071
O7: C6 2.690, H20 1.825
C8: C6 2.862, C9 2.890, H21 2.059, H22 2.061
C9: C8 2.890, C10 2.767, H23 2.056, H24 2.058
C10: C9 2.767, N11 2.185
N11: C10 2.185

Triple bond: C10#N11

SMILES: COC[C@H](O)[C@@H](O)CCC#N

Positions:
N1 1.977 -3.717 -0.389
C2 0.241 -2.204 0.328
C3 0.226 -0.843 2.823
C4 1.588 1.715 2.655
C5 0.506 3.499 0.694
O6 -2.087 3.890 1.275
C7 -1.931 -1.700 -1.451
C8 -1.247 -1.350 -4.226
O9 -2.350 0.150 -5.531
O10 0.572 -2.835 -5.129
H11 3.342 -3.944 0.945
H12 1.171 -2.012 4.232
H13 -1.715 -0.536 3.433
H14 3.580 1.404 2.215
H15 1.494 2.622 4.503
H16 1.544 5.281 0.753
H17 0.717 2.715 -1.207
H18 -2.811 4.937 -0.014
H19 -3.204 -3.327 -1.356
H20 -2.996 -0.052 -0.855
H21 1.387 -3.694 -3.696

Bonds of each atom but hydrogen, with their lengths:
N1: C2 2.412, H11 1.922
C2: N1 2.412, C3 2.842, C7 2.852
C3: C2 2.842, C4 2.903, H12 2.060, H13 2.058
C4: C3 2.903, C5 2.863, H14 2.064, H15 2.061
C5: C4 2.863, O6 2.686, H16 2.063, H17 2.067
O6: C5 2.686, H18 1.812
C7: C2 2.852, C8 2.879, H19 2.068, H20 2.051
C8: C7 2.879, O9 2.274, O10 2.516
O9: C8 2.274
O10: C8 2.516, H21 1.859

Double bonds: N1=C2, C8=O9

SMILES: N=C(CCCO)CC(=O)O

Positions:
F1 3.934 -0.982 1.953
C2 2.566 -2.003 0.090
F3 4.125 -2.968 -1.595
F4 1.211 -3.858 1.105
O5 1.116 -0.266 -1.088
C6 -0.674 0.921 0.459
C7 -2.765 2.118 -0.836
O8 -3.052 -0.209 0.560
H9 0.094 1.595 2.229
H10 -2.873 1.905 -2.865
H11 -3.681 3.746 -0.012

Bonds of each atom but hydrogen, with their lengths:
F1: C2 2.527
C2: F1 2.527, F3 2.490, F4 2.511, O5 2.551
F3: C2 2.490
F4: C2 2.511
O5: C2 2.551, C6 2.647
C6: O5 2.647, C7 2.735, O8 2.635, H9 2.044
C7: C6 2.735, O8 2.729, H10 2.043, H11 2.042
O8: C6 2.635, C7 2.729

SMILES: FC(F)(F)O[C@H]1CO1